**Bond strengths, calculated (gas phase, 298.15 K, from a machine-learned potential, ±2 kJ/mol)**

CC(=O)c1ccc(F)cn1:

| bond | radicals formed | bond dissociation enthalpy (kJ/mol) |
| --- | --- | --- |
| C-C | [CH3] + O=[C]c1ccc(F)cn1 | 371.5 |
| C-C | C[C]=O + Fc1cc[c]nc1 | 398.1 |
| C-F | CC(=O)c1cc[c]cn1 + [F] | 526.4 |
| C-H | [CH2]C(=O)c1ccc(F)cn1 + [H] | 400.3 |
| C-H | CC(=O)c1[c]cc(F)cn1 + [H] | 481.3 |
| C-H | CC(=O)c1c[c]c(F)cn1 + [H] | 479.8 |
| C-H | CC(=O)c1ccc(F)[c]n1 + [H] | 454.7 |

CC(=O)c1ccc(N(C)C)cn1:

| bond | radicals formed | bond dissociation enthalpy (kJ/mol) |
| --- | --- | --- |
| C-C | [CH3] + CN(C)c1ccc([C]=O)nc1 | 367.0 |
| C-C | C[C]=O + CN(C)c1cc[c]nc1 | 404.5 |
| C-N | CC(=O)c1cc[c]cn1 + C[N]C | 404.7 |
| C-N | C[N]c1ccc(C(C)=O)nc1 + [CH3] | 296.9 |
| C-H | [CH2]C(=O)c1ccc(N(C)C)cn1 + [H] | 400.6 |
| C-H | CC(=O)c1[c]cc(N(C)C)cn1 + [H] | 478.2 |
| C-H | CC(=O)c1c[c]c(N(C)C)cn1 + [H] | 463.7 |
| C-H | [CH2]N(C)c1ccc(C(C)=O)nc1 + [H] | 377.9 |
| C-H | CC(=O)c1ccc(N(C)C)[c]n1 + [H] | 437.8 |

CC(=O)c1ccc(N)cn1:

| bond | radicals formed | bond dissociation enthalpy (kJ/mol) |
| --- | --- | --- |
| C-C | [CH3] + Nc1ccc([C]=O)nc1 | 367.9 |
| C-C | C[C]=O + Nc1cc[c]nc1 | 403.3 |
| C-N | CC(=O)c1cc[c]cn1 + [NH2] | 443.2 |
| C-H | [CH2]C(=O)c1ccc(N)cn1 + [H] | 400.8 |
| C-H | CC(=O)c1[c]cc(N)cn1 + [H] | 479.6 |
| C-H | CC(=O)c1c[c]c(N)cn1 + [H] | 471.1 |
| N-H | CC(=O)c1ccc([NH])cn1 + [H] | 385.9 |
| C-H | CC(=O)c1ccc(N)[c]n1 + [H] | 446.4 |

CC(=O)c1ccc(N)nc1:

| bond | radicals formed | bond dissociation enthalpy (kJ/mol) |
| --- | --- | --- |
| C-C | [CH3] + Nc1ccc([C]=O)cn1 | 355.0 |
| C-C | C[C]=O + Nc1cc[c]cn1 | 423.0 |
| C-N | CC(=O)c1cc[c]nc1 + [NH2] | 448.2 |
| C-H | [CH2]C(=O)c1ccc(N)nc1 + [H] | 405.0 |
| C-H | CC(=O)c1[c]cc(N)nc1 + [H] | 469.3 |
| C-H | CC(=O)c1c[c]c(N)nc1 + [H] | 472.5 |
| N-H | CC(=O)c1ccc([NH])nc1 + [H] | 405.0 |
| C-H | CC(=O)c1[c]nc(N)cc1 + [H] | 445.2 |

CC(=O)c1ccc(O)cn1:

| bond | radicals formed | bond dissociation enthalpy (kJ/mol) |
| --- | --- | --- |
| C-C | [CH3] + O=[C]c1ccc(O)cn1 | 369.3 |
| C-C | C[C]=O + Oc1cc[c]nc1 | 400.6 |
| C-O | CC(=O)c1cc[c]cn1 + [OH] | 469.6 |
| C-H | [CH2]C(=O)c1ccc(O)cn1 + [H] | 400.7 |
| C-H | CC(=O)c1[c]cc(O)cn1 + [H] | 480.5 |
| C-H | CC(=O)c1c[c]c(O)cn1 + [H] | 472.2 |
| O-H | CC(=O)c1ccc([O])cn1 + [H] | 372.5 |
| C-H | CC(=O)c1ccc(O)[c]n1 + [H] | 445.6 |

CC(=O)c1ccc(O)nc1:

| bond | radicals formed | bond dissociation enthalpy (kJ/mol) |
| --- | --- | --- |
| C-C | [CH3] + O=[C]c1ccc(O)nc1 | 356.7 |
| C-C | C[C]=O + Oc1cc[c]cn1 | 419.8 |
| C-O | CC(=O)c1cc[c]nc1 + [OH] | 486.1 |
| C-H | [CH2]C(=O)c1ccc(O)nc1 + [H] | 405.1 |
| C-H | CC(=O)c1[c]cc(O)nc1 + [H] | 470.5 |
| C-H | CC(=O)c1c[c]c(O)nc1 + [H] | 480.8 |
| O-H | CC(=O)c1ccc([O])nc1 + [H] | 412.0 |
| C-H | CC(=O)c1[c]nc(O)cc1 + [H] | 449.9 |